Computed conformers of C=CO[C@H]1N[C@@H]2CC[C@H](/N=C/c3nc[nH]n3)C[C@@H]2[C@H]1NO (gas phase, atoms numbered as in the SMILES, hydrogens last, from a machine-learned potential, ±0.004 eV)

conformer,shape,ΔE (eV)
1,C1-C2-O3-C4 -157°; C2-O3-C4-N5 75°; C8-C9-N10-C11 120°; N10-C11-C12-N13 -178°; C18-C19-N20-O21 -56°,0.000
2,C1-C2-O3-C4 19°; C2-O3-C4-N5 144°; C8-C9-N10-C11 118°; N10-C11-C12-N13 -1°; C18-C19-N20-O21 -55°,0.018
3,C1-C2-O3-C4 -158°; C2-O3-C4-N5 74°; C8-C9-N10-C11 115°; N10-C11-C12-N13 -1°; C18-C19-N20-O21 -176°,0.034
4,C1-C2-O3-C4 174°; C2-O3-C4-N5 151°; C8-C9-N10-C11 117°; N10-C11-C12-N13 0°; C18-C19-N20-O21 -178°,0.062
5,C1-C2-O3-C4 -174°; C2-O3-C4-N5 163°; C8-C9-N10-C11 115°; N10-C11-C12-N13 0°; C18-C19-N20-O21 -171°,0.143